Calculated bond strengths (gas phase, 298.15 K, machine-learned potential, ±0.6 kcal/mol):

COc1ccc(C(C)=O)c2c1NCC2C

bond,radicals formed,bond dissociation enthalpy (kcal/mol)
C-O,[CH3] + CC(=O)c1ccc([O])c2c1C(C)CN2,56.0
C-O,C[O] + CC(=O)c1cc[c]c2c1C(C)CN2,103.0
C-C,COc1cc[c]c2c1NCC2C + C[C]=O,100.2
C-C,COc1ccc([C]=O)c2c1NCC2C + [CH3],83.9
C-C,COc1ccc(C(C)=O)c2c1NC[CH]2 + [CH3],74.0
C-H,[CH2]Oc1ccc(C(C)=O)c2c1NCC2C + [H],97.8
C-H,COc1[c]cc(C(C)=O)c2c1NCC2C + [H],112.7
C-H,COc1c[c]c(C(C)=O)c2c1NCC2C + [H],112.1
C-H,[CH2]C(=O)c1ccc(OC)c2c1C(C)CN2 + [H],96.8
N-H,COc1ccc(C(C)=O)c2c1[N]CC2C + [H],85.8
C-H,COc1ccc(C(C)=O)c2c1N[CH]C2C + [H],91.3
C-H,COc1ccc(C(C)=O)c2c1NC[C]2C + [H],85.8
C-H,[CH2]C1CNc2c(OC)ccc(C(C)=O)c21 + [H],101.9

CP(C)C1(NC(=O)c2cccc3c2CCCCN3)CCCCC1

bond,radicals formed,bond dissociation enthalpy (kcal/mol)
C-P,[CH3] + C[P]C1(NC(=O)c2cccc3c2CCCCN3)CCCCC1,68.5
C-P,C[P]C + O=C(N[C]1CCCCC1)c1cccc2c1CCCCN2,61.2
C-N,CP(C)[C]1CCCCC1 + [NH]C(=O)c1cccc2c1CCCCN2,86.6
C-N,CP(C)C1([NH])CCCCC1 + O=[C]c1cccc2c1CCCCN2,85.5
C-C,CP(C)C1(N[C]=O)CCCCC1 + [c]1cccc2c1CCCCN2,93.5
C-H,[CH2]P(C)C1(NC(=O)c2cccc3c2CCCCN3)CCCCC1 + [H],94.8
N-H,CP(C)C1([N]C(=O)c2cccc3c2CCCCN3)CCCCC1 + [H],100.9
C-H,CP(C)C1(NC(=O)c2[c]ccc3c2CCCCN3)CCCCC1 + [H],109.0
C-H,CP(C)C1(NC(=O)c2c[c]cc3c2CCCCN3)CCCCC1 + [H],112.7
C-H,CP(C)C1(NC(=O)c2cc[c]c3c2CCCCN3)CCCCC1 + [H],108.7
C-H,CP(C)C1(NC(=O)c2cccc3c2[CH]CCCN3)CCCCC1 + [H],86.0
C-H,CP(C)C1(NC(=O)c2cccc3c2C[CH]CCN3)CCCCC1 + [H],95.1
C-H,CP(C)C1(NC(=O)c2cccc3c2CC[CH]CN3)CCCCC1 + [H],97.1
C-H,CP(C)C1(NC(=O)c2cccc3c2CCC[CH]N3)CCCCC1 + [H],91.5
N-H,CP(C)C1(NC(=O)c2cccc3c2CCCC[N]3)CCCCC1 + [H],88.9
C-H,CP(C)C1(NC(=O)c2cccc3c2CCCCN3)[CH]CCCC1 + [H],95.5
C-H,CP(C)C1(NC(=O)c2cccc3c2CCCCN3)C[CH]CCC1 + [H],95.5
C-H,CP(C)C1(NC(=O)c2cccc3c2CCCCN3)CC[CH]CC1 + [H],97.6

OCc1cc2ccccc2o1

bond,radicals formed,bond dissociation enthalpy (kcal/mol)
C-O,[OH] + [CH2]c1cc2ccccc2o1,77.1
C-C,[CH2]O + [c]1cc2ccccc2o1,107.9
O-H,[O]Cc1cc2ccccc2o1 + [H],106.1
C-H,O[CH]c1cc2ccccc2o1 + [H],79.8
C-H,OCc1[c]c2ccccc2o1 + [H],120.2
C-H,OCc1cc2[c]cccc2o1 + [H],113.4
C-H,OCc1cc2c[c]ccc2o1 + [H],113.3
C-H,OCc1cc2cc[c]cc2o1 + [H],113.1
C-H,OCc1cc2ccc[c]c2o1 + [H],114.9

COC(N)(CS)OC

bond,radicals formed,bond dissociation enthalpy (kcal/mol)
C-O,[CH3] + COC(N)([O])CS,82.2
C-O,C[O] + CO[C](N)CS,87.7
C-N,CO[C](CS)OC + [NH2],89.1
C-C,CO[C](N)OC + [CH2]S,81.2
C-S,[CH2]C(N)(OC)OC + [SH],76.1
C-H,[CH2]OC(N)(CS)OC + [H],96.5
N-H,COC([NH])(CS)OC + [H],103.7
C-H,COC(N)([CH]S)OC + [H],93.8
S-H,COC(N)(C[S])OC + [H],87.6